Computed bond lengths and angles (isolated molecules, atoms numbered as in the SMILES, hydrogens last)

CC(=O)c1cncc(C(N)=O)c1:

bond: length (Å)
C1-C2: 1.505
C2=O3: 1.214
C2-C4: 1.495
C4:C5: 1.392
C5:N6: 1.337
N6:C7: 1.330
C7:C8: 1.399
C8-C9: 1.497
C9-N10: 1.361
C9=O11: 1.216
C8:C12: 1.385
C12:C4: 1.394
C1-H13: 1.090
C1-H14: 1.085
C1-H15: 1.090
C5-H16: 1.082
C7-H17: 1.081
N10-H18: 1.002
N10-H19: 1.004
C12-H20: 1.082

angle: value (degrees)
C1-C2-O3: 121.5
C1-C2-C4: 118.6
O3-C2-C4: 119.9
C2-C4-C5: 123.1
C2-C4-C12: 118.9
C5-C4-C12: 118.1
C4-C5-N6: 123.9
C5-N6-C7: 117.1
N6-C7-C8: 123.9
C7-C8-C9: 117.6
C7-C8-C12: 118.1
C9-C8-C12: 124.3
C8-C9-N10: 116.2
C8-C9-O11: 121.3

CC(=O)N[C@H]1CCC(=O)[C@@H](O)C1:

bond: length (Å)
C1-C2: 1.508
C2=O3: 1.219
C2-N4: 1.359
N4-C5: 1.449
C5-C6: 1.527
C6-C7: 1.532
C7-C8: 1.503
C8=O9: 1.213
C8-C10: 1.518
C10-O11: 1.399
C10-C12: 1.527
C12-C5: 1.522
C1-H13: 1.088
C1-H14: 1.088
C1-H15: 1.086
N4-H16: 1.004
C5-H17: 1.093
C6-H18: 1.093
C6-H19: 1.088
C7-H20: 1.087
C7-H21: 1.094
C10-H22: 1.098
O11-H23: 0.968
C12-H24: 1.094
C12-H25: 1.090

angle: value (degrees)
C1-C2-O3: 122.3
C1-C2-N4: 115.8
O3-C2-N4: 121.8
C2-N4-C5: 121.3
N4-C5-C6: 111.5
N4-C5-C12: 109.6
C6-C5-C12: 110.8
C5-C6-C7: 110.9
C6-C7-C8: 109.8
C7-C8-O9: 124.3
C7-C8-C10: 115.8
O9-C8-C10: 119.9
C8-C10-O11: 110.8
C8-C10-C12: 109.6

COCCOCOCS:

bond: length (Å)
C1-O2: 1.409
O2-C3: 1.409
C3-C4: 1.503
C4-O5: 1.419
O5-C6: 1.396
C6-O7: 1.402
O7-C8: 1.412
C8-S9: 1.814
C1-H10: 1.086
C1-H11: 1.094
C1-H12: 1.094
C3-H13: 1.096
C3-H14: 1.097
C4-H15: 1.091
C4-H16: 1.094
C6-H17: 1.089
C6-H18: 1.091
C8-H19: 1.088
C8-H20: 1.085
S9-H21: 1.337

angle: value (degrees)
C1-O2-C3: 111.6
O2-C3-C4: 108.6
C3-C4-O5: 108.3
C4-O5-C6: 113.5
O5-C6-O7: 113.0
C6-O7-C8: 114.0
O7-C8-S9: 115.4

trifluoromethylcyclobutane (FC(F)(F)C1CCC1):

bond: length (Å)
F1-C2: 1.341
C2-F3: 1.341
C2-F4: 1.341
C2-C5: 1.496
C5-C6: 1.543
C6-C7: 1.546
C7-C8: 1.545
C8-C5: 1.543
C5-H9: 1.089
C6-H10: 1.088
C6-H11: 1.086
C7-H12: 1.086
C7-H13: 1.088
C8-H14: 1.086
C8-H15: 1.088

angle: value (degrees)
F1-C2-F3: 106.9
F1-C2-F4: 106.9
F1-C2-C5: 112.3
F3-C2-F4: 107.2
F3-C2-C5: 111.6
F4-C2-C5: 111.6
C2-C5-C6: 118.0
C2-C5-C8: 118.0
C6-C5-C8: 88.7
C5-C6-C7: 87.9
C6-C7-C8: 88.5
C7-C8-C5: 87.9